Calculated electron affinities of radicals (isolated molecules, 298.15 K, from a machine-learned potential, ±0.6 kcal/mol)

radical: anion; electron affinity (kcal/mol)
COC(=O)c1cccc([N]C(=O)CC(N)=O)c1: COC(=O)c1cccc([N-]C(=O)CC(N)=O)c1; 77.7
COC(=O)c1cccc(NC(=O)[CH]C(N)=O)c1: COC(=O)c1cccc(NC(=O)[CH-]C(N)=O)c1; 69.1
COC(=O)c1cccc(NC(=O)CC([NH])=O)c1: COC(=O)c1cccc(NC(=O)CC([NH-])=O)c1; 88.4
C=Cc1ccc2cc([NH])oc2c1: C=Cc1ccc2cc([NH-])oc2c1; 46.4
[NH]CC(=O)c1cccc(Cl)c1: [NH-]CC(=O)c1cccc(Cl)c1; 39.7
N[CH]C(=O)c1cccc(Cl)c1: N[CH-]C(=O)c1cccc(Cl)c1; 36.3